# Calculated reaction enthalpies from bond strengths (isolated molecules, 298.15 K, bond dissociation enthalpies in kcal/mol, from a machine-learned potential, ±0.5 kcal/mol)

CCCNC(=O)CCl + hydrogen, [H][H] → CCNC(=O)CCl + methane, C: ΔH -12.4 kcal/mol
  broken: C-C in CCCNC(=O)CCl 90.5, H-H in hydrogen, [H][H] 104.1
  formed: C-H in CCNC(=O)CCl 102.3, C-H in methane, C 104.7

NC1CCC(C=O)C1 + hydrogen chloride, Cl → O=CC1CCC(Cl)C1 + ammonia, N: ΔH -2.4 kcal/mol
  broken: C-N in NC1CCC(C=O)C1 85.5, Cl-H in hydrogen chloride, Cl 103.0
  formed: C-Cl in O=CC1CCC(Cl)C1 83.7, N-H in ammonia, N 107.2